Calculated bond strengths (isolated molecules, 298.15 K, some bonds left out, ±2 kJ/mol)

C#CC(C=C)N=C=O

bond: radicals formed | bond dissociation enthalpy (kJ/mol)
C-C: [C]#C + C=C[CH]N=C=O | 424.8
C-C: C#C[CH]N=C=O + vinyl radical ([CH]=C) | 347.3
C-N: C#C[CH]C=C + [N]=C=O | 278.8
C-H: [C]#CC(C=C)N=C=O + hydrogen atom ([H]) | 559.9
C-H: C#C[C](C=C)N=C=O + hydrogen atom ([H]) | 299.4
C-H: C#CC([C]=C)N=C=O + hydrogen atom ([H]) | 463.5
C-H: [CH]=CC(C#C)N=C=O + hydrogen atom ([H]) | 469.3

NC(=O)C1C=CNC=C1

C-N: amino radical ([NH2]) + O=[C]C1C=CNC=C1 | 413.2
C-C: N[C]=O + [CH]1C=CNC=C1 | 249.7
N-H: [NH]C(=O)C1C=CNC=C1 + hydrogen atom ([H]) | 473.1
C-H: NC(=O)[C]1C=CNC=C1 + hydrogen atom ([H]) | 276.1
C-H: NC(=O)C1[C]=CNC=C1 + hydrogen atom ([H]) | 474.5
C-H: NC(=O)C1C=[C]NC=C1 + hydrogen atom ([H]) | 473.1
N-H: NC(=O)C1C=C[N]C=C1 + hydrogen atom ([H]) | 344.7

C=CCOC(=O)CS(C)=O

C-C: vinyl radical ([CH]=C) + [CH2]OC(=O)CS(C)=O | 419.3
C-O: allyl radical ([CH2]C=C) + CS(=O)CC([O])=O | 318.0
C-O: C=CC[O] + CS(=O)C[C]=O | 420.3
C-C: C=CCO[C]=O + [CH2]S(C)=O | 382.6
C-S: [CH2]C(=O)OCC=C + C[S]=O | 203.2
C-S: C=CCOC(=O)C[S]=O + methyl radical ([CH3]) | 233.4
C-H: [CH]=CCOC(=O)CS(C)=O + hydrogen atom ([H]) | 469.4
C-H: C=[C]COC(=O)CS(C)=O + hydrogen atom ([H]) | 460.2
C-H: C=C[CH]OC(=O)CS(C)=O + hydrogen atom ([H]) | 352.2
C-H: C=CCOC(=O)[CH]S(C)=O + hydrogen atom ([H]) | 398.0
C-H: [CH2]S(=O)CC(=O)OCC=C + hydrogen atom ([H]) | 428.3

COC(=O)C1CN(S(C)(=O)=O)CCO1

C-O: methyl radical ([CH3]) + CS(=O)(=O)N1CCOC(C([O])=O)C1 | 374.7
C-O: methoxy radical (C[O]) + CS(=O)(=O)N1CCOC([C]=O)C1 | 420.8
C-C: CO[C]=O + CS(=O)(=O)N1C[CH]OCC1 | 372.8
N-S: COC(=O)C1C[N]CCO1 + C[S](=O)=O | 300.7
C-S: COC(=O)C1CN([S](=O)=O)CCO1 + methyl radical ([CH3]) | 310.1
C-H: [CH2]OC(=O)C1CN(S(C)(=O)=O)CCO1 + hydrogen atom ([H]) | 419.2
C-H: [CH2]S(=O)(=O)N1CCOC(C(=O)OC)C1 + hydrogen atom ([H]) | 433.5
C-H: COC(=O)C1CN(S(C)(=O)=O)[CH]CO1 + hydrogen atom ([H]) | 402.5
C-H: COC(=O)C1CN(S(C)(=O)=O)C[CH]O1 + hydrogen atom ([H]) | 412.1